**Conformers, calculated (gas phase, atoms numbered as in the SMILES, hydrogens last, ±0.004 eV)**

**CCO[C@]1(F)CSC[C@H]2[C@H](NC(C)=O)SCC[C@H]21**

{"conformer": "1", "shape": "C1-C2-O3-C4 -160°; C2-O3-C4-F5 63°; C9-C10-N11-C12 132°; C10-N11-C12-C13 172°; O3 on C4 equatorial; F5 on C4 axial; C10 on C9 axial; C17 on C18 equatorial; C8 on C9 equatorial; N11 on C10 equatorial; C4 on C18 axial", "delta_e_ev": 0.000}
{"conformer": "2", "shape": "C1-C2-O3-C4 -164°; C2-O3-C4-F5 63°; C9-C10-N11-C12 -51°; C10-N11-C12-C13 -169°; O3 on C4 equatorial; F5 on C4 axial; C10 on C9 axial; C17 on C18 equatorial; C8 on C9 equatorial; N11 on C10 equatorial; C4 on C18 axial", "delta_e_ev": 0.008}
{"conformer": "3", "shape": "C1-C2-O3-C4 68°; C2-O3-C4-F5 22°; C9-C10-N11-C12 145°; C10-N11-C12-C13 -12°; O3 on C4 equatorial; F5 on C4 axial; C10 on C9 axial; C17 on C18 equatorial; C8 on C9 equatorial; N11 on C10 equatorial; C4 on C18 axial", "delta_e_ev": 0.124}

**CCO[C@]1(F)CSC[C@H]2[C@@H](NC(C)=O)SCC[C@@H]21**

{"conformer": "1", "shape": "C1-C2-O3-C4 -161°; C2-O3-C4-F5 61°; C9-C10-N11-C12 -103°; C10-N11-C12-C13 -176°", "delta_e_ev": 0.000}
{"conformer": "2", "shape": "C1-C2-O3-C4 160°; C2-O3-C4-F5 -59°; C9-C10-N11-C12 -105°; C10-N11-C12-C13 -177°", "delta_e_ev": 0.057}
{"conformer": "3", "shape": "C1-C2-O3-C4 -168°; C2-O3-C4-F5 70°; C9-C10-N11-C12 -76°; C10-N11-C12-C13 180°", "delta_e_ev": 0.068}
{"conformer": "4", "shape": "C1-C2-O3-C4 -169°; C2-O3-C4-F5 -50°; C9-C10-N11-C12 -100°; C10-N11-C12-C13 -173°", "delta_e_ev": 0.083}
{"conformer": "5", "shape": "C1-C2-O3-C4 -161°; C2-O3-C4-F5 64°; C9-C10-N11-C12 -99°; C10-N11-C12-C13 -178°", "delta_e_ev": 0.102}

**CCO[C@]1(F)CSC[C@H]2[C@@H]1CCS[C@H]2NC(C)=O**

{"conformer": "1", "shape": "C1-C2-O3-C4 -164°; C2-O3-C4-F5 63°; S13-C14-N15-C16 -113°; C14-N15-C16-C17 175°; O3 on C4 equatorial; F5 on C4 axial; C14 on C9 equatorial; C11 on C10 axial; C8 on C9 axial; C4 on C10 equatorial; N15 on C14 equatorial", "delta_e_ev": 0.000}
{"conformer": "2", "shape": "C1-C2-O3-C4 -161°; C2-O3-C4-F5 68°; S13-C14-N15-C16 -133°; C14-N15-C16-C17 -173°; hydrogen bond N15-H···O3 2.09 Å", "delta_e_ev": 0.065}
{"conformer": "3", "shape": "C1-C2-O3-C4 -165°; C2-O3-C4-F5 63°; S13-C14-N15-C16 -135°; C14-N15-C16-C17 2°; O3 on C4 equatorial; F5 on C4 axial; C14 on C9 equatorial; C11 on C10 axial; C8 on C9 axial; C4 on C10 equatorial; N15 on C14 equatorial", "delta_e_ev": 0.116}
{"conformer": "4", "shape": "C1-C2-O3-C4 -68°; C2-O3-C4-F5 76°; S13-C14-N15-C16 -134°; C14-N15-C16-C17 -172°; hydrogen bond N15-H···O3 2.11 Å", "delta_e_ev": 0.144}
{"conformer": "5", "shape": "C1-C2-O3-C4 -69°; C2-O3-C4-F5 74°; S13-C14-N15-C16 -82°; C14-N15-C16-C17 -15°; O3 on C4 equatorial; F5 on C4 axial; C14 on C9 equatorial; C11 on C10 axial; C8 on C9 axial; C4 on C10 equatorial; N15 on C14 equatorial", "delta_e_ev": 0.157}

**CCO[C@]1(N)C[C@@H](O)NCN1**

{"conformer": "1", "shape": "C1-C2-O3-C4 177°; C2-O3-C4-N5 -63°; O3-C4-N5-H17 64°; C6-C7-O8-H22 177°; O3 on C4 axial; N5 on C4 equatorial; O8 on C7 equatorial", "delta_e_ev": 0.000}
{"conformer": "2", "shape": "C1-C2-O3-C4 -169°; C2-O3-C4-N5 -54°; O3-C4-N5-H17 71°; C6-C7-O8-H22 42°; O3 on C4 equatorial; N5 on C4 axial; O8 on C7 axial; hydrogen bond O8-H···N5 2.01 Å", "delta_e_ev": 0.066}
{"conformer": "3", "shape": "C1-C2-O3-C4 -165°; C2-O3-C4-N5 62°; O3-C4-N5-H17 -161°; C6-C7-O8-H22 169°; O3 on C4 equatorial; N5 on C4 axial; O8 on C7 axial; hydrogen bond N5-H···O8 2.19 Å", "delta_e_ev": 0.104}
{"conformer": "4", "shape": "C1-C2-O3-C4 -167°; C2-O3-C4-N5 -59°; O3-C4-N5-H17 64°; C6-C7-O8-H22 -49°; O3 on C4 axial; N5 on C4 equatorial; O8 on C7 equatorial", "delta_e_ev": 0.140}
{"conformer": "5", "shape": "C1-C2-O3-C4 -169°; C2-O3-C4-N5 70°; O3-C4-N5-H17 58°; C6-C7-O8-H22 44°; O3 on C4 equatorial; N5 on C4 axial; O8 on C7 axial; hydrogen bond O8-H···N5 2.02 Å", "delta_e_ev": 0.140}

**CCO[C@]1(N)CCCN1**

{"conformer": "1", "shape": "C1-C2-O3-C4 169°; C2-O3-C4-N5 -68°; O3-C4-N5-H15 180°", "delta_e_ev": 0.000}
{"conformer": "2", "shape": "C1-C2-O3-C4 -175°; C2-O3-C4-N5 -64°; O3-C4-N5-H15 -56°", "delta_e_ev": 0.003}
{"conformer": "3", "shape": "C1-C2-O3-C4 173°; C2-O3-C4-N5 54°; O3-C4-N5-H15 174°", "delta_e_ev": 0.049}
{"conformer": "4", "shape": "C1-C2-O3-C4 177°; C2-O3-C4-N5 55°; O3-C4-N5-H15 175°", "delta_e_ev": 0.049}
{"conformer": "5", "shape": "C1-C2-O3-C4 -172°; C2-O3-C4-N5 -55°; O3-C4-N5-H15 69°", "delta_e_ev": 0.051}

**CCO[C@]1(/N=C(/OC)c2ccccc2)CCNCN1**

{"conformer": "1", "shape": "C1-C2-O3-C4 171°; C2-O3-C4-N5 -69°; O3-C4-N5-C6 -20°; N5-C6-O7-C8 -1°; N5-C6-C9-C10 126°; O3 on C4 axial; N5 on C4 equatorial", "delta_e_ev": 0.000}
{"conformer": "2", "shape": "C1-C2-O3-C4 -167°; C2-O3-C4-N5 65°; O3-C4-N5-C6 27°; N5-C6-O7-C8 1°; N5-C6-C9-C10 47°; O3 on C4 axial; N5 on C4 equatorial", "delta_e_ev": 0.038}
{"conformer": "3", "shape": "C1-C2-O3-C4 180°; C2-O3-C4-N5 -61°; O3-C4-N5-C6 167°; N5-C6-O7-C8 1°; N5-C6-C9-C10 -96°; O3 on C4 axial; N5 on C4 equatorial", "delta_e_ev": 0.101}
{"conformer": "4", "shape": "C1-C2-O3-C4 -113°; C2-O3-C4-N5 -62°; O3-C4-N5-C6 -20°; N5-C6-O7-C8 -1°; N5-C6-C9-C10 -47°; O3 on C4 equatorial; N5 on C4 axial", "delta_e_ev": 0.115}
{"conformer": "5", "shape": "C1-C2-O3-C4 67°; C2-O3-C4-N5 -74°; O3-C4-N5-C6 -65°; N5-C6-O7-C8 1°; N5-C6-C9-C10 -124°; O3 on C4 axial; N5 on C4 equatorial", "delta_e_ev": 0.122}